## Reaction energies, calculated (gas phase, 298.15 K, from a machine-learned potential, ±2 kJ/mol)

reaction	reaction enthalpy (kJ/mol)	Gibbs energy of reaction (kJ/mol)	log10 K
CC(=O)NCPCCl + chlorine (ClCl) → CC(=O)NCPC(Cl)Cl + hydrogen chloride (Cl)	-107.1	-104.4	18.3
CC(=O)NCPCCl + water (O) → CC(=O)NCPCO + hydrogen chloride (Cl)	8.4	15.1	-2.6
CC(=O)NCPCCl + water (O) → acetic acid (CC(=O)O) + NCPCCl	22.2	16.3	-2.9
CC(=O)NCPCCl + chlorine (ClCl) → O=C(CCl)NCPCCl + hydrogen chloride (Cl)	-111.7	-106.3	18.6
CC(=O)NCPCCl + methane (C) → ethane (CC) + O=CNCPCCl	38.2	37.2	-6.5